Conformers of C[C@H](CCl)N(N)c1nc(NN)nnc1B(O)O[C@@H](F)N(C)C, computed (gas phase, atoms numbered as in the SMILES, hydrogens last, ±0.4 kJ/mol):

conformer	shape	relative energy (kJ/mol)
1	C1-C2-C3-Cl4 -177°; C1-C2-N5-N6 80°; C2-N5-N6-H29 -52°; C2-N5-C7-N8 -7°; N8-C9-N10-N11 165°	0.0
2	C1-C2-C3-Cl4 -7°; C1-C2-N5-N6 -85°; C2-N5-N6-H29 48°; C2-N5-C7-N8 6°; N8-C9-N10-N11 -166°	14.2
3	C1-C2-C3-Cl4 -62°; C1-C2-N5-N6 46°; C2-N5-N6-H29 -76°; C2-N5-C7-N8 19°; N8-C9-N10-N11 -28°	19.3
4	C1-C2-C3-Cl4 179°; C1-C2-N5-N6 -94°; C2-N5-N6-H29 -108°; C2-N5-C7-N8 -17°; N8-C9-N10-N11 -167°; hydrogen bond N6-H···O16 2.29 Å	22.6